Calculated dissociation curves (isolated molecules, molecules kept rigid in the shapes that they have in contact, zero with the same shapes far apart, machine-learned potential, ±0.1 kcal/mol)

**c1cnc[nH]1 and CC#N (acetonitrile), H···N**

distance (Å)  interaction energy (kcal/mol)
1.66          -3.1
1.86          -6.2
2.06          -6.9
2.26          -6.5
2.46          -5.8
2.76          -4.6
3.06          -3.7
3.56          -2.5
4.06          -1.8
5.06          -1.0
6.06          -0.7
8.06          -0.3

**O/N=C(/F)CCl and FC(F)F (fluoroform), N···C**

distance (Å)  interaction energy (kcal/mol)
2.83          -0.9
3.03          -4.3
3.23          -4.9
3.43          -4.6
3.63          -3.9
3.93          -2.9
4.23          -2.1
4.73          -1.2
5.23          -0.8
6.23          -0.3
7.23          -0.2
9.23          -0.1

**CCCO[SiH3] and CN(C)C (trimethylamine), Si···N**

distance (Å)  interaction energy (kcal/mol)
1.96          -2.9
2.16          -12.2
2.36          -14.2
2.56          -13.1
2.76          -11.2
3.06          -8.1
3.36          -5.6
3.86          -2.9
4.36          -1.5
5.36          -0.4
6.36          -0.1
8.36          0.0

**[SiH3]CCBr and c1ccoc1 (furan), Br···C**

distance (Å)  interaction energy (kcal/mol)
3.36          -2.5
3.56          -4.4
3.76          -4.8
3.96          -4.6
4.16          -4.0
4.46          -3.2
4.76          -2.4
5.26          -1.5
5.76          -0.9
6.76          -0.4
7.76          -0.2
9.76          -0.1

**C[P@@H]C(F)F and O=c1cccc[nH]1 (2-pyridone), P···O**

distance (Å)  interaction energy (kcal/mol)
2.76          -5.9
2.96          -7.8
3.16          -8.3
3.36          -8.0
3.56          -7.3
3.86          -5.9
4.16          -4.6
4.66          -2.9
5.16          -1.8
6.16          -0.7
7.16          -0.3
9.16          -0.1

**C=C (ethylene) and CNC(C)=O (N-methylacetamide), C···N**

distance (Å)  interaction energy (kcal/mol)
3.11          -1.4
3.31          -2.7
3.51          -3.0
3.71          -2.9
3.91          -2.5
4.21          -2.0
4.51          -1.5
5.01          -0.9
5.51          -0.6
6.51          -0.3
7.51          -0.1
9.51          -0.1